**Geometry (calculated, isolated molecules, Å, at the energy minimum)**

34
C12H12F2N6O2
N 1.378 -0.001 1.005
C 2.380 2.188 -2.194
O -2.156 -4.602 3.420
N 4.263 3.039 -3.395
H -2.799 -4.783 4.109
H 2.536 1.165 -0.420
H -3.388 -1.531 -0.011
H -0.157 1.998 -0.977
F -2.149 -3.409 1.056
C -0.922 -0.137 0.615
C -3.103 -0.722 0.656
H 4.454 2.159 -1.546
C 1.177 -0.752 2.088
H 2.050 -1.000 2.673
C -1.028 -0.896 1.760
N 1.516 2.526 -3.147
O -2.090 0.075 -0.023
C 2.040 3.131 -4.225
H -1.167 -2.900 3.415
C 3.765 2.448 -2.331
F -4.006 -3.040 2.095
H 0.255 0.561 -1.871
C -2.473 -1.261 1.959
H 1.343 3.410 -5.004
H -2.879 -0.772 2.844
C 0.331 0.325 0.239
H 3.786 3.876 -5.234
C 0.535 1.153 -0.992
N 1.897 1.600 -1.064
N 0.005 -1.228 2.522
N -2.144 -3.182 3.367
C 3.387 3.389 -4.356
H -3.954 -0.074 0.837
C -2.681 -2.755 2.129
SMILES: ONC(F)(F)[C@@H]1COc2c(CNc3cnccn3)ncnc21

18
C6H10O2
H 0.574 -1.480 0.807
C -0.111 0.413 0.204
H 3.977 -0.207 -1.065
C -1.275 0.509 1.137
O 2.031 0.371 -1.696
O -2.719 -0.904 -0.227
C 1.840 -0.732 -0.813
H -1.268 1.475 1.647
H 3.038 0.864 0.107
C 3.020 0.134 -0.692
C -2.592 0.368 0.381
H -2.679 1.165 -0.365
H -3.431 0.459 1.067
H -1.220 -0.274 1.895
H -1.924 -1.053 -0.745
H 0.044 1.229 -0.495
H 1.986 -1.699 -1.283
C 0.709 -0.638 0.136
SMILES: OCC/C=C/[C@@H]1CO1

18
C6H10O2
H 2.885 -0.113 0.904
H -2.030 -1.311 -0.856
C 2.110 -0.466 0.217
H -2.125 2.543 -1.002
H 1.175 -1.595 1.768
H -0.089 -2.437 -0.149
O 1.835 0.512 -0.764
C -1.313 -0.773 -0.247
C -1.470 1.684 -0.974
C -1.681 0.637 0.030
C 0.874 -0.848 1.029
H 1.128 1.071 -0.420
O -0.638 1.610 0.193
C -0.220 -1.411 0.176
H -2.503 0.789 0.722
H 0.527 0.027 1.577
H -0.967 1.420 -1.895
H 2.502 -1.339 -0.306
SMILES: OCC/C=C\[C@@H]1CO1

26
C9H14O2S
H -1.251 -0.245 -2.589
H -1.125 1.944 2.289
H 1.356 2.116 2.160
C -1.068 0.427 -1.753
S -0.630 -2.061 -0.605
C 0.899 -2.105 -1.493
C 0.219 0.237 1.830
H -0.985 0.726 3.642
H 0.096 2.213 -2.260
H 0.978 0.724 -2.510
C 0.065 0.423 0.374
C 0.253 1.214 -1.855
C 0.946 1.252 2.659
C -0.551 1.155 2.752
C 0.746 1.243 -0.436
C -0.997 -0.316 -0.408
H 1.657 -1.570 -0.929
H 0.278 -0.794 2.150
H 1.529 0.888 3.491
H 1.151 -3.160 -1.569
H -1.905 1.122 -1.709
H -1.956 -0.360 0.114
H 0.757 -1.680 -2.482
O -0.393 -2.621 0.697
O -1.646 -2.626 -1.446
H 1.577 1.855 -0.116
SMILES: CS(=O)(=O)[C@@H]1CCC=C1C1CC1